**Conformers, computed (isolated molecules, atoms numbered as in the SMILES, hydrogens last, from a machine-learned potential, ±0.1 kcal/mol)**

CCS[C@@H]1[C@H]2CCC[C@@H]2N[C@@H]1OC(F)(F)F

conformer: shape | energy above the lowest (kcal/mol)
1: C1-C2-S3-C4 64°; C2-S3-C4-C5 177°; N10-C11-O12-C13 89°; C11-O12-C13-F14 67° | 0.00
2: C1-C2-S3-C4 176°; C2-S3-C4-C5 -178°; N10-C11-O12-C13 91°; C11-O12-C13-F14 68° | 0.03
3: C1-C2-S3-C4 -68°; C2-S3-C4-C5 -147°; N10-C11-O12-C13 93°; C11-O12-C13-F14 66° | 0.81
4: C1-C2-S3-C4 79°; C2-S3-C4-C5 26°; N10-C11-O12-C13 95°; C11-O12-C13-F14 -53° | 1.23

CCS[C@@H]1[C@H]2CCC[C@H]2N[C@@H]1OC(F)(F)F

1: C1-C2-S3-C4 172°; C2-S3-C4-C5 42°; N10-C11-O12-C13 93°; C11-O12-C13-F14 -56° | 0.00
2: C1-C2-S3-C4 -70°; C2-S3-C4-C5 -78°; N10-C11-O12-C13 92°; C11-O12-C13-F14 63° | 0.06
3: C1-C2-S3-C4 96°; C2-S3-C4-C5 -75°; N10-C11-O12-C13 91°; C11-O12-C13-F14 63° | 1.10
4: C1-C2-S3-C4 -67°; C2-S3-C4-C5 -147°; N10-C11-O12-C13 101°; C11-O12-C13-F14 -57° | 2.49
5: C1-C2-S3-C4 176°; C2-S3-C4-C5 -176°; N10-C11-O12-C13 92°; C11-O12-C13-F14 66° | 2.98

CCS[C@@H]1C[C@@H]2CC[C@H](/C=N/c3cccc(C)c3)C[C@@H](O)[C@H]2C1

1: C1-C2-S3-C4 65°; C2-S3-C4-C5 177°; C8-C9-C10-N11 -131°; C10-N11-C12-C13 132°; C19-C20-O21-H49 -58° | 0.00
2: C1-C2-S3-C4 73°; C2-S3-C4-C5 -172°; C8-C9-C10-N11 120°; C10-N11-C12-C13 -134°; C19-C20-O21-H49 -49° | 0.71
3: C1-C2-S3-C4 71°; C2-S3-C4-C5 -172°; C8-C9-C10-N11 120°; C10-N11-C12-C13 135°; C19-C20-O21-H49 -48° | 0.78
4: C1-C2-S3-C4 178°; C2-S3-C4-C5 -171°; C8-C9-C10-N11 117°; C10-N11-C12-C13 135°; C19-C20-O21-H49 -47° | 0.94
5: C1-C2-S3-C4 -65°; C2-S3-C4-C5 -156°; C8-C9-C10-N11 -4°; C10-N11-C12-C13 134°; C19-C20-O21-H49 -165° | 1.07

CCS[C@@H]1C[C@@H]2CC[C@H](/C=N\c3cccc(C)c3)C[C@@H](O)[C@H]2C1

1: C1-C2-S3-C4 72°; C2-S3-C4-C5 -174°; C8-C9-C10-N11 155°; C10-N11-C12-C13 104°; C19-C20-O21-H49 -50° | 0.00
2: C1-C2-S3-C4 -64°; C2-S3-C4-C5 -61°; C8-C9-C10-N11 118°; C10-N11-C12-C13 100°; C19-C20-O21-H49 47° | 1.90
3: C1-C2-S3-C4 178°; C2-S3-C4-C5 -180°; C8-C9-C10-N11 122°; C10-N11-C12-C13 96°; C19-C20-O21-H49 46° | 1.91
4: C1-C2-S3-C4 68°; C2-S3-C4-C5 -179°; C8-C9-C10-N11 114°; C10-N11-C12-C13 81°; C19-C20-O21-H49 47° | 2.13

CCS[C@@H]1C[C@H]2CC[C@@H](/C=N\c3cccc(C)c3)C[C@H](O)[C@H]2C1

1: C1-C2-S3-C4 -61°; C2-S3-C4-C5 -59°; C8-C9-C10-N11 -150°; C10-N11-C12-C13 81°; C19-C20-O21-H49 -64° | 0.00
2: C1-C2-S3-C4 -175°; C2-S3-C4-C5 -69°; C8-C9-C10-N11 -140°; C10-N11-C12-C13 -104°; C19-C20-O21-H49 174° | 0.12
3: C1-C2-S3-C4 102°; C2-S3-C4-C5 -59°; C8-C9-C10-N11 -132°; C10-N11-C12-C13 88°; C19-C20-O21-H49 -62° | 0.62
4: C1-C2-S3-C4 -179°; C2-S3-C4-C5 -171°; C8-C9-C10-N11 -138°; C10-N11-C12-C13 -100°; C19-C20-O21-H49 174° | 2.14
5: C1-C2-S3-C4 -178°; C2-S3-C4-C5 -63°; C8-C9-C10-N11 -136°; C10-N11-C12-C13 -94°; C19-C20-O21-H49 174° | 2.21

CCS[C@@H]1CCCC[C@@H](/C=C/[C@@H]2CC[C@@H]3CCN[C@H]32)CC1

1: C1-C2-S3-C4 57°; C2-S3-C4-C5 -179°; C8-C9-C10-C11 -2°; C10-C11-C12-C13 114° | 0.00
2: C1-C2-S3-C4 -180°; C2-S3-C4-C5 -74°; C8-C9-C10-C11 18°; C10-C11-C12-C13 34° | 0.52
3: C1-C2-S3-C4 -73°; C2-S3-C4-C5 -73°; C8-C9-C10-C11 10°; C10-C11-C12-C13 1° | 0.71
4: C1-C2-S3-C4 177°; C2-S3-C4-C5 -71°; C8-C9-C10-C11 -111°; C10-C11-C12-C13 125° | 1.05
5: C1-C2-S3-C4 -63°; C2-S3-C4-C5 80°; C8-C9-C10-C11 -112°; C10-C11-C12-C13 -122° | 2.01